# Geometry (calculated, gas phase, Å, at the energy minimum)

25
C11H12O2
H 0.3285 -2.7706 0.5299
C -0.9994 2.7016 3.0119
C -1.3110 2.0386 0.5606
C 1.1757 -2.7124 -2.7578
H 0.6811 0.5749 -2.1021
C -1.0662 0.8290 0.0517
C 0.5432 -2.3772 -0.4517
H -1.7522 0.4256 -0.6834
H 0.9548 -4.2917 -1.3243
H 0.1107 3.5297 1.3269
H -1.9143 2.1713 3.2420
O 0.0929 1.8621 2.6201
H 0.9629 0.5792 0.6544
H 1.3155 -0.9295 -3.9491
C -0.5198 2.6990 1.6270
C 0.7424 -0.4929 -1.9307
O -0.2160 -0.8022 1.6172
C 0.8970 -3.2261 -1.4977
C 0.0946 -0.0561 0.4514
H -0.7288 3.5133 3.6730
H -2.1682 2.6009 0.2082
C 1.0986 -1.3392 -2.9725
H 1.4508 -3.3737 -3.5671
H -0.2358 -0.1486 2.3250
C 0.4630 -1.0050 -0.6628

Structure: O[C@H](/C=C\[C@H]1CO1)c1ccccc1

14
C5H6O3
H 1.3803 -1.4585 -0.5222
H -0.7128 -0.4285 -2.5490
H 1.6491 -0.0424 -1.5705
C -0.0564 -1.1783 -2.0795
H -0.6778 0.6107 3.1907
H 0.5329 -0.9102 1.6783
O -0.1065 -2.3426 -2.3824
C -0.5888 0.8176 2.1324
C 0.1709 0.3087 -0.1107
O -1.1822 1.9349 1.7632
O -0.3511 1.3254 -0.5886
C 0.0779 -0.0140 1.2905
C 0.8992 -0.6331 -1.0392
H -1.0346 2.0101 0.7870

Structure: O=CCC(=O)/C=C\O

21
C7H12OS
C -0.4447 1.2852 -0.9653
O -1.2620 -0.9355 -0.6984
C 0.7782 1.0342 -0.1195
H -0.2117 2.0308 -1.7227
H -0.7790 -2.5872 -1.8503
C -0.8895 0.0148 -1.6704
H 1.0808 -1.0312 2.6304
H -1.7373 0.2341 -2.3301
C -1.6167 -2.1650 -1.2877
H -1.2656 1.6471 -0.3436
H -1.8876 -2.8437 -0.4846
H 2.2324 1.7841 2.0311
H -0.5188 0.4885 1.5216
C 0.5219 0.6196 1.2675
H 2.3531 -0.5951 1.3766
C 1.4367 1.1371 2.3694
H -2.4695 -2.0478 -1.9633
H -0.0668 -0.3699 -2.2841
S 2.2735 1.1921 -0.7550
C 1.5068 -0.2890 1.9733
H 0.9658 1.3966 3.3051

Structure: COCCC(=S)C1CC1